Enthalpies of isomers of C7H13NO3S, computed (isolated molecules, 298.15 K, ±0.2 kcal/mol)

isomer	ΔH relative to the lowest isomer listed (kcal/mol)
CO/C(CC(C)=O)=N\C[S@](C)=O	4.3
CO/C(CC(C)=O)=N/C[S@](C)=O	0.0